Calculated acidities (isolated molecules, 298.15 K, ±2 kJ/mol)

CSCC(=O)C(=O)O:

ion formed: atom | deprotonation enthalpy (kJ/mol)
CS[CH-]C(=O)C(=O)O: C | 1390.1
CSCC(=O)C(=O)[O-]: O | 1391.2

NC1CC(=O)N(C=O)C1:

NC1[CH-]C(=O)N(C=O)C1: C | 1477.1
[NH-]C1CC(=O)N(C=O)C1: N | 1573.7

Nc1coc(C(=O)O)n1:

Nc1coc(C(=O)[O-])n1: O | 1408.7
[NH-]c1coc(C(=O)O)n1: N | 1480.8